Conformers, calculated (gas phase, atoms numbered as in the SMILES, hydrogens last, machine-learned potential, ±0.4 kJ/mol):

CN(C)[C@H](Nc1cccc(O)c1)[C@H]1CCCCCCS1

conformer: shape, energy above the lowest (kJ/mol)
1: C1-N2-C4-N5 172°; N2-C4-N5-C6 112°; C4-N5-C6-C7 36°; C9-C10-O11-H32 -180°; N2-C4-C13-C14 61°, 0.00
2: C1-N2-C4-N5 -176°; N2-C4-N5-C6 80°; C4-N5-C6-C7 156°; C9-C10-O11-H32 0°; N2-C4-C13-C14 62°, 1.10
3: C1-N2-C4-N5 -67°; N2-C4-N5-C6 174°; C4-N5-C6-C7 -30°; C9-C10-O11-H32 -179°; N2-C4-C13-C14 -82°, 1.32
4: C1-N2-C4-N5 165°; N2-C4-N5-C6 175°; C4-N5-C6-C7 -32°; C9-C10-O11-H32 0°; N2-C4-C13-C14 -81°, 1.65
5: C1-N2-C4-N5 180°; N2-C4-N5-C6 120°; C4-N5-C6-C7 -29°; C9-C10-O11-H32 0°; N2-C4-C13-C14 55°, 2.66

CN(C)[C@](O)(C#Cc1nnc2c(n1)CCC2)c1nnsn1

1: C1-N2-C4-O5 -173°; N2-C4-O5-H28 60°; N2-C4-C17-N18 -73°, 0.00
2: C1-N2-C4-O5 -174°; N2-C4-O5-H28 60°; N2-C4-C17-N18 -74°, 0.64
3: C1-N2-C4-O5 -173°; N2-C4-O5-H28 60°; N2-C4-C17-N18 100°, 1.25
4: C1-N2-C4-O5 -61°; N2-C4-O5-H28 114°; N2-C4-C17-N18 -118°; hydrogen bond O5-H···N18 2.04 Å, 3.72
5: C1-N2-C4-O5 -62°; N2-C4-O5-H28 149°; N2-C4-C17-N18 48°; hydrogen bond O5-H···N21 2.15 Å, 3.96

CN(C)[C@](O)(C1CCC1)[C@@H]1CN1

1: C1-N2-C4-O5 68°; N2-C4-O5-H19 154°; N2-C4-C6-C7 -171°; N2-C4-C10-C11 -85°; hydrogen bond O5-H···N12 2.06 Å, 0.00
2: C1-N2-C4-O5 168°; N2-C4-O5-H19 -43°; N2-C4-C6-C7 164°; N2-C4-C10-C11 -89°, 4.87
3: C1-N2-C4-O5 -65°; N2-C4-O5-H19 -48°; N2-C4-C6-C7 -89°; N2-C4-C10-C11 -86°, 10.51
4: C1-N2-C4-O5 -173°; N2-C4-O5-H19 140°; N2-C4-C6-C7 -177°; N2-C4-C10-C11 -65°; hydrogen bond O5-H···N12 1.93 Å, 10.56
5: C1-N2-C4-O5 -43°; N2-C4-O5-H19 69°; N2-C4-C6-C7 -173°; N2-C4-C10-C11 33°, 16.07

CN(C)[C@H](O)[C@@](C)(C[C@H](N)Br)c1ncsn1

1: C1-N2-C4-O5 -62°; N2-C4-O5-H24 -91°; N2-C4-C6-C7 -169°; C4-C6-C8-C9 -44°; C6-C8-C9-N10 -65°; hydrogen bond O5-H···N13 1.91 Å, 0.00
2: C1-N2-C4-O5 -77°; N2-C4-O5-H24 -82°; N2-C4-C6-C7 -167°; C4-C6-C8-C9 102°; C6-C8-C9-N10 -47°; hydrogen bond O5-H···N16 1.99 Å; hydrogen bond N10-H···N2 2.16 Å, 10.10
3: C1-N2-C4-O5 -66°; N2-C4-O5-H24 -70°; N2-C4-C6-C7 87°; C4-C6-C8-C9 -170°; C6-C8-C9-N10 -59°, 12.32
4: C1-N2-C4-O5 -173°; N2-C4-O5-H24 -62°; N2-C4-C6-C7 -83°; C4-C6-C8-C9 61°; C6-C8-C9-N10 -57°; hydrogen bond O5-H···N10 1.88 Å, 13.77
5: C1-N2-C4-O5 174°; N2-C4-O5-H24 -42°; N2-C4-C6-C7 48°; C4-C6-C8-C9 61°; C6-C8-C9-N10 -67°, 14.32

CN(C)[C@H](O)[C@@](C)(C[C@@H](N)Br)c1ncsn1

1: C1-N2-C4-O5 63°; N2-C4-O5-H24 -93°; N2-C4-C6-C7 -166°; C4-C6-C8-C9 -66°; C6-C8-C9-N10 63°; hydrogen bond O5-H···N16 1.90 Å, 0.00
2: C1-N2-C4-O5 35°; N2-C4-O5-H24 169°; N2-C4-C6-C7 -58°; C4-C6-C8-C9 62°; C6-C8-C9-N10 67°; hydrogen bond O5-H···N13 1.99 Å, 2.68
3: C1-N2-C4-O5 -93°; N2-C4-O5-H24 -180°; N2-C4-C6-C7 -51°; C4-C6-C8-C9 170°; C6-C8-C9-N10 147°; hydrogen bond O5-H···N13 1.91 Å, 10.97
4: C1-N2-C4-O5 -90°; N2-C4-O5-H24 -66°; N2-C4-C6-C7 66°; C4-C6-C8-C9 167°; C6-C8-C9-N10 76°, 18.99
5: C1-N2-C4-O5 -60°; N2-C4-O5-H24 -64°; N2-C4-C6-C7 158°; C4-C6-C8-C9 -170°; C6-C8-C9-N10 87°; hydrogen bond O5-H···N13 2.19 Å, 22.92

CN(C)[C@H](O)[C@H](COc1ccncc1)c1scc2ccccc12

1: C1-N2-C4-O5 55°; N2-C4-O5-H31 179°; N2-C4-C6-C7 -52°; C4-C6-C7-O8 -61°; C6-C7-O8-C9 179°, 0.00
2: C1-N2-C4-O5 55°; N2-C4-O5-H31 -175°; N2-C4-C6-C7 -57°; C4-C6-C7-O8 -179°; C6-C7-O8-C9 -75°, 1.58
3: C1-N2-C4-O5 -165°; N2-C4-O5-H31 42°; N2-C4-C6-C7 -169°; C4-C6-C7-O8 167°; C6-C7-O8-C9 175°, 1.92
4: C1-N2-C4-O5 59°; N2-C4-O5-H31 176°; N2-C4-C6-C7 -155°; C4-C6-C7-O8 -60°; C6-C7-O8-C9 -174°, 3.51
5: C1-N2-C4-O5 55°; N2-C4-O5-H31 178°; N2-C4-C6-C7 -49°; C4-C6-C7-O8 92°; C6-C7-O8-C9 -172°, 3.59